# Computed proton affinities (isolated molecules, 298.15 K, from a machine-learned potential, ±2 kJ/mol)

## COC(=O)N1CCN(C(C)(C)C)CC1

ion formed	atom	proton affinity (kJ/mol)
COC(=O)N1CC[NH+](C(C)(C)C)CC1	N	973
COC(=[OH+])N1CCN(C(C)(C)C)CC1	O	895
C[OH+]C(=O)N1CCN(C(C)(C)C)CC1	O	782

## CP(C)c1ncn[nH]1

ion formed	atom	proton affinity (kJ/mol)
CP(C)c1[nH]nc[nH+]1	N	921
C[PH+](C)c1ncn[nH]1	P	900
CP(C)c1nc[nH+][nH]1	N	871

## CN(CC=O)C(=O)Cc1ccccc1

ion formed	atom	proton affinity (kJ/mol)
CN(CC=O)C(=[OH+])Cc1ccccc1	O	929

## CN(C)c1ccnc(C(N)=O)c1

ion formed	atom	proton affinity (kJ/mol)
CN(C)c1cc[nH+]c(C(N)=O)c1	N	984
CN(C)c1ccnc(C(N)=[OH+])c1	O	930
C[NH+](C)c1ccnc(C(N)=O)c1	N	897